Computed bond lengths and angles (isolated molecules, atoms numbered as in the SMILES, hydrogens last)

**C=C[C@H](S/C=C\CN)c1ccncc1**

bond: length (Å)
C1=C2: 1.332
C2-C3: 1.496
C3-S4: 1.835
S4-C5: 1.752
C5=C6: 1.337
C6-C7: 1.494
C7-N8: 1.463
C3-C9: 1.507
C9:C10: 1.390
C10:C11: 1.390
C11:N12: 1.334
N12:C13: 1.336
C13:C14: 1.389
C14:C9: 1.393

angle: value (degrees)
C1-C2-C3: 123.3
C2-C3-S4: 111.0
C2-C3-C9: 112.0
S4-C3-C9: 107.1
C3-S4-C5: 99.8
S4-C5-C6: 123.9
C5-C6-C7: 125.8
C6-C7-N8: 109.5
C3-C9-C10: 120.8
C3-C9-C14: 121.7
C10-C9-C14: 117.5
C9-C10-C11: 119.1
C10-C11-N12: 123.8
C11-N12-C13: 116.6

**CO[C@]1(NS(=O)(=O)[C@H]2COCO2)OC[C@]2(Br)CC[C@H](NN)[C@@H]21**

bond: length (Å)
C1-O2: 1.430
O2-C3: 1.375
C3-N4: 1.483
N4-S5: 1.642
S5=O6: 1.431
S5=O7: 1.427
S5-C8: 1.796
C8-C9: 1.535
C9-O10: 1.418
O10-C11: 1.393
C11-O12: 1.427
C3-O13: 1.411
O13-C14: 1.423
C14-C15: 1.523
C15-Br16: 1.951
C15-C17: 1.545
C17-C18: 1.529
C18-C19: 1.522
C19-N20: 1.441
N20-N21: 1.433
C19-C22: 1.551
C22-C3: 1.547
O12-C8: 1.407
C22-C15: 1.552

angle: value (degrees)
C1-O2-C3: 115.8
O2-C3-N4: 113.4
O2-C3-O13: 109.0
O2-C3-C22: 112.3
N4-C3-O13: 103.7
N4-C3-C22: 110.7
O13-C3-C22: 107.1
C3-N4-S5: 122.4
N4-S5-O6: 108.2
N4-S5-O7: 109.8
N4-S5-C8: 101.9
O6-S5-O7: 120.7
O6-S5-C8: 107.4
O7-S5-C8: 107.3

**CO[C@]1(NS(=O)(=O)[C@H]2COCO2)OC[C@]2(Br)CC[C@@H](NN)[C@H]21**

bond: length (Å)
C1-O2: 1.416
O2-C3: 1.396
C3-N4: 1.435
N4-S5: 1.621
S5=O6: 1.429
S5=O7: 1.426
S5-C8: 1.799
C8-C9: 1.545
C9-O10: 1.419
O10-C11: 1.399
C11-O12: 1.420
C3-O13: 1.420
O13-C14: 1.434
C14-C15: 1.513
C15-Br16: 1.975
C15-C17: 1.517
C17-C18: 1.557
C18-C19: 1.573
C19-N20: 1.462
N20-N21: 1.426
C19-C22: 1.528
C22-C3: 1.537
O12-C8: 1.404
C22-C15: 1.517

angle: value (degrees)
C1-O2-C3: 114.5
O2-C3-N4: 112.8
O2-C3-O13: 104.4
O2-C3-C22: 112.0
N4-C3-O13: 112.1
N4-C3-C22: 111.3
O13-C3-C22: 103.7
C3-N4-S5: 125.6
N4-S5-O6: 106.0
N4-S5-O7: 108.9
N4-S5-C8: 105.7
O6-S5-O7: 121.6
O6-S5-C8: 107.4
O7-S5-C8: 106.2